## Conformers of COc1ccc([C@@H]2C[C@@H]2/C=C/B(O)O)cc1, calculated (isolated molecules, atoms numbered as in the SMILES, hydrogens last, from a machine-learned potential, ±0.004 eV)

conformer,shape,relative energy (eV)
1,C1-O2-C3-C4 1°; C5-C6-C7-C8 140°; C8-C9-C10-C11 146°; C10-C11-B12-O13 170°; C11-B12-O13-H28 179°,0.000
2,C1-O2-C3-C4 179°; C5-C6-C7-C8 -45°; C8-C9-C10-C11 147°; C10-C11-B12-O13 172°; C11-B12-O13-H28 180°,0.001
3,C1-O2-C3-C4 -179°; C5-C6-C7-C8 144°; C8-C9-C10-C11 146°; C10-C11-B12-O13 -178°; C11-B12-O13-H28 0°,0.006
4,C1-O2-C3-C4 -179°; C5-C6-C7-C8 146°; C8-C9-C10-C11 145°; C10-C11-B12-O13 -17°; C11-B12-O13-H28 -5°,0.086
5,C1-O2-C3-C4 -1°; C5-C6-C7-C8 -42°; C8-C9-C10-C11 148°; C10-C11-B12-O13 -178°; C11-B12-O13-H28 -180°,0.121